Calculated addition of hydrogen cyanide to the carbonyl group with C#N by substituent (gas phase, 298.15 K, from a machine-learned potential, ±0.02 eV):

substituent: molecule, product, reaction enthalpy (eV)
hydroxy: CC#CCC(=O)C(O)O, CC#CCC(O)(C#N)C(O)O, -0.611
ethynyl: C#CC(O)C(=O)CC#CC, C#CC(O)C(O)(C#N)CC#CC, -0.543
4-methylphenyl: CC#CCC(=O)C(O)c1ccc(C)cc1, CC#CCC(O)(C#N)C(O)c1ccc(C)cc1, -0.541
H: CC#CCC(=O)CO, CC#CCC(O)(C#N)CO, -0.522
phenyl: CC#CCC(=O)C(O)c1ccccc1, CC#CCC(O)(C#N)C(O)c1ccccc1, -0.500
fluoro: CC#CCC(=O)C(O)F, CC#CCC(O)(C#N)C(O)F, -0.489
nitro: CC#CCC(=O)C(O)[N+](=O)[O-], CC#CCC(O)(C#N)C(O)[N+](=O)[O-], -0.470